Computed bond dissociation enthalpy by substituent (gas phase, 298.15 K, ±0.5 kcal/mol)

| substituent | molecule | product | bond dissociation enthalpy (kcal/mol) |
| --- | --- | --- | --- |
| methylsulfonyl | CS(=O)(=O)CCCC(=O)O | CS(=O)(=O)C[CH]CC(=O)O + [H] | 97.3 |
| H | CCCC(=O)O | C[CH]CC(=O)O + [H] | 99.1 |
| dimethylamino | CN(C)CCCC(=O)O | CN(C)C[CH]CC(=O)O + [H] | 97.7 |
| phenyl | O=C(O)CCCc1ccccc1 | O=C(O)C[CH]Cc1ccccc1 + [H] | 99.7 |
| acetyl | CC(=O)CCCC(=O)O | CC(=O)C[CH]CC(=O)O + [H] | 100.1 |
| formyl | O=CCCCC(=O)O | O=CC[CH]CC(=O)O + [H] | 100.3 |
| bromo | O=C(O)CCCBr | O=C(O)C[CH]CBr + [H] | 97.5 |
| allyl | C=CCCCCC(=O)O | C=CCC[CH]CC(=O)O + [H] | 99.7 |

| substituent | molecule | product | bond dissociation enthalpy (kcal/mol) |
| --- | --- | --- | --- |
| propynyl | CC#CCC(CO)c1cccs1 | [CH2]C(CC#CC)c1cccs1 + [OH] | 95.6 |
| vinyl | C=CCC(CO)c1cccs1 | [CH2]C(CC=C)c1cccs1 + [OH] | 95.7 |
| H | CC(CO)c1cccs1 | [CH2]C(C)c1cccs1 + [OH] | 95.5 |
| hydroxy | OCC(CO)c1cccs1 | [OH] + [CH2]C(CO)c1cccs1 | 94.3 |
| 4-methylphenyl | Cc1ccc(CC(CO)c2cccs2)cc1 | [CH2]C(Cc1ccc(C)cc1)c1cccs1 + [OH] | 95.5 |
| mercapto | OCC(CS)c1cccs1 | [OH] + [CH2]C(CS)c1cccs1 | 94.8 |
| methoxycarbonyl | COC(=O)CC(CO)c1cccs1 | [CH2]C(CC(=O)OC)c1cccs1 + [OH] | 95.4 |
| acetamido | CC(=O)NCC(CO)c1cccs1 | [CH2]C(CNC(C)=O)c1cccs1 + [OH] | 99.0 |

| substituent | molecule | product | bond dissociation enthalpy (kcal/mol) |
| --- | --- | --- | --- |
| methylthio | C#CCC(C)SC | C#CCC([CH2])SC + [H] | 101.5 |
| bromo | C#CCC(C)Br | C#CCC([CH2])Br + [H] | 100.3 |
| acetoxy | C#CCC(C)OC(C)=O | C#CCC([CH2])OC(C)=O + [H] | 103.4 |
| chloro | C#CCC(C)Cl | C#CCC([CH2])Cl + [H] | 102.1 |
| ethynyl | C#CCC(C)C#C | C#CCC([CH2])C#C + [H] | 102.8 |
| isopropyl | C#CCC(C)C(C)C | C#CCC([CH2])C(C)C + [H] | 101.5 |
| methoxy | C#CCC(C)OC | C#CCC([CH2])OC + [H] | 102.3 |
| cyano | C#CCC(C)C#N | C#CCC([CH2])C#N + [H] | 103.3 |